Dissociation curves, computed (gas phase, molecules kept rigid in the shapes that they have in contact, zero with the same shapes far apart, ±0.4 kJ/mol):

C=C[C@@H]1C[C@@H]1F and CSC, C···S:

distance (Å),interaction energy (kJ/mol)
3.24,-8.1
3.44,-15.9
3.64,-17.7
3.84,-16.7
4.04,-14.7
4.34,-11.3
4.64,-8.5
5.14,-5.3
5.64,-3.4
6.64,-1.5
7.64,-0.8
9.64,-0.3

SC=C=CCS and CC(N)=O, S···H:

distance (Å),interaction energy (kJ/mol)
2.17,-31.1
2.37,-41.7
2.57,-44.3
2.77,-42.6
2.97,-39.1
3.27,-32.6
3.57,-26.4
4.07,-17.8
4.57,-11.6
5.57,-4.3
6.57,-1.4
8.57,-0.2

CC[SiH2]CF and CNC(C)=O, Si···O:

distance (Å),interaction energy (kJ/mol)
3.53,-12.5
3.73,-22.0
3.93,-24.2
4.13,-22.9
4.33,-20.3
4.63,-15.9
4.93,-12.2
5.43,-7.8
5.93,-5.1
6.93,-2.4
7.93,-1.3
9.93,-0.5

OCC/C=C/P and O, P···H:

distance (Å),interaction energy (kJ/mol)
2.33,-25.6
2.53,-31.0
2.73,-32.4
2.93,-31.4
3.13,-29.0
3.43,-23.8
3.73,-18.1
4.23,-9.4
4.73,-3.4
5.73,1.2
6.73,1.4
8.73,0.5